## Bond dissociation enthalpy by substituent, calculated (gas phase, 298.15 K, ±0.6 kcal/mol)

| substituent | molecule | product | bond dissociation enthalpy (kcal/mol) |
| --- | --- | --- | --- |
| isopropyl | CC(C)N1CCN(S(C)(=O)=O)CC1 | CC(C)N1[CH]CN(S(C)(=O)=O)CC1 + [H] | 92.6 |
| tert-butyl | CC(C)(C)N1CCN(S(C)(=O)=O)CC1 | CC(C)(C)N1[CH]CN(S(C)(=O)=O)CC1 + [H] | 92.7 |
| aminomethyl | CS(=O)(=O)N1CCN(CN)CC1 | CS(=O)(=O)N1C[CH]N(CN)CC1 + [H] | 93.7 |
| methylthio | CSN1CCN(S(C)(=O)=O)CC1 | CSN1[CH]CN(S(C)(=O)=O)CC1 + [H] | 94.4 |
| cyclopropyl | CS(=O)(=O)N1CCN(C2CC2)CC1 | CS(=O)(=O)N1C[CH]N(C2CC2)CC1 + [H] | 95.5 |
| methylsulfonyl | CS(=O)(=O)N1CCN(S(C)(=O)=O)CC1 | CS(=O)(=O)N1[CH]CN(S(C)(=O)=O)CC1 + [H] | 96.1 |
| formyl | CS(=O)(=O)N1CCN(C=O)CC1 | CS(=O)(=O)N1C[CH]N(C=O)CC1 + [H] | 96.7 |
| methoxy | CON1CCN(S(C)(=O)=O)CC1 | CON1[CH]CN(S(C)(=O)=O)CC1 + [H] | 96.7 |

| substituent | molecule | product | bond dissociation enthalpy (kcal/mol) |
| --- | --- | --- | --- |
| amino | C=CCCC#CN | [CH2]CC=C + [C]#CN | 108.7 |
| trifluoromethoxy | C=CCCC#COC(F)(F)F | [CH2]CC=C + [C]#COC(F)(F)F | 122.7 |
| cyclobutyl | C=CCCC#CC1CCC1 | [CH2]CC=C + [C]#CC1CCC1 | 124.4 |
| 4-nitrophenyl | C=CCCC#Cc1ccc([N+](=O)[O-])cc1 | [CH2]CC=C + [C]#Cc1ccc([N+](=O)[O-])cc1 | 125.1 |
| H | C#CCCC=C | [C]#C + [CH2]CC=C | 125.2 |
| 2-oxopropyl | C=CCCC#CCC(C)=O | [CH2]CC=C + [C]#CCC(C)=O | 125.9 |
| fluoromethyl | C=CCCC#CCF | [CH2]CC=C + [C]#CCF | 125.9 |

| substituent | molecule | product | bond dissociation enthalpy (kcal/mol) |
| --- | --- | --- | --- |
| ethyl | C=CS(=O)(=O)CCCC | C=[C]S(=O)(=O)CCCC + [H] | 111.2 |
| 4-nitrophenyl | C=CS(=O)(=O)CCc1ccc([N+](=O)[O-])cc1 | C=[C]S(=O)(=O)CCc1ccc([N+](=O)[O-])cc1 + [H] | 111.2 |
| vinyl | C=CCCS(=O)(=O)C=C | C=[C]S(=O)(=O)CCC=C + [H] | 111.2 |
| 4-(trifluoromethyl)phenyl | C=CS(=O)(=O)CCc1ccc(C(F)(F)F)cc1 | C=[C]S(=O)(=O)CCc1ccc(C(F)(F)F)cc1 + [H] | 111.2 |
| carboxymethyl | C=CS(=O)(=O)CCCC(=O)O | C=[C]S(=O)(=O)CCCC(=O)O + [H] | 111.4 |
| hydroxy | C=CS(=O)(=O)CCO | C=[C]S(=O)(=O)CCO + [H] | 111.5 |
| trifluoromethyl | C=CS(=O)(=O)CCC(F)(F)F | C=[C]S(=O)(=O)CCC(F)(F)F + [H] | 111.5 |
| hydroxymethyl | C=CS(=O)(=O)CCCO | C=[C]S(=O)(=O)CCCO + [H] | 111.5 |